Conformers of CSCC(C)(C)N (calculated, isolated molecules, atoms numbered as in the SMILES, hydrogens last, ±0.4 kJ/mol):

conformer,shape,relative energy (kJ/mol)
1,C1-S2-C3-C4 -98°; S2-C3-C4-C5 -67°; C3-C4-N7-H19 -69°,0.00
2,C1-S2-C3-C4 -165°; S2-C3-C4-C5 -58°; C3-C4-N7-H19 61°,3.32
3,C1-S2-C3-C4 -96°; S2-C3-C4-C5 60°; C3-C4-N7-H19 59°,4.36
4,C1-S2-C3-C4 -179°; S2-C3-C4-C5 62°; C3-C4-N7-H19 59°,5.30
5,C1-S2-C3-C4 -178°; S2-C3-C4-C5 65°; C3-C4-N7-H19 -175°,6.15